# Reaction energies (computed, isolated molecules, 298.15 K, ±0.8 kcal/mol)

reaction: reaction enthalpy (kcal/mol), ΔG (kcal/mol)
- O=C(O)c1cccnc1Cc1ccccc1 + chlorine (ClCl) → O=C(O)c1cccnc1Cc1ccc(Cl)cc1 + hydrogen chloride (Cl): -29.8, -29.1
- O=C(O)c1cccnc1Cc1ccccc1 + chlorine (ClCl) → O=C(O)c1cccnc1C(Cl)c1ccccc1 + hydrogen chloride (Cl): -25.9, -25.3
- O=C(O)c1cccnc1F + nitric acid (O[N+](=O)[O-]) → O=C(O)c1ccc([N+](=O)[O-])nc1F + water (O): -25.7, -24.4
- O=C(O)c1cccnc1F + chlorine (ClCl) → O=C(O)c1cc(Cl)cnc1F + hydrogen chloride (Cl): -26.8, -26.3
- 2-peroxycarboxypyridine (O=C(OO)c1ccccn1) + nitric acid (O[N+](=O)[O-]) → O=C(OO)c1ccc([N+](=O)[O-])cn1 + water (O): -24.8, -23.7